**Bonds broken and formed (calculated, gas phase, 298.15 K, bond dissociation enthalpies in kJ/mol, ±2 kJ/mol)**

O=C(O)C1OC1C(F)F + water (O) → hydrogen peroxide (OO) + O=CC1OC1C(F)F: ΔH 368.9 kJ/mol
  broken: O-C in O=C(O)C1OC1C(F)F 459.5, O-H in water (O) 496.4
  formed: O-O in hydrogen peroxide (OO) 209.5, C-H in O=CC1OC1C(F)F 377.5